Conformers of Cl[C@@H]1COCSC1, calculated (gas phase, atoms numbered as in the SMILES, hydrogens last, from a machine-learned potential, ±0.4 kJ/mol):

conformer	shape	relative energy (kJ/mol)
1	Cl1 on C2 equatorial	0.0
2	Cl1 on C2 axial	12.9
3	differs in other angles	26.0